Computed conformers (isolated molecules, atoms numbered as in the SMILES, hydrogens last, ±0.1 kcal/mol)

SC/C=C\c1cccc(-c2ccccc2)c1:

conformer	shape	relative energy (kcal/mol)
1	H17-S1-C2-C3 47°; S1-C2-C3-C4 -110°; C3-C4-C5-C6 -141°; C8-C9-C10-C11 -35°	0.00
2	H17-S1-C2-C3 48°; S1-C2-C3-C4 -110°; C3-C4-C5-C6 39°; C8-C9-C10-C11 -40°	0.62
3	H17-S1-C2-C3 -52°; S1-C2-C3-C4 -101°; C3-C4-C5-C6 -143°; C8-C9-C10-C11 -144°	0.66
4	H17-S1-C2-C3 61°; S1-C2-C3-C4 -125°; C3-C4-C5-C6 137°; C8-C9-C10-C11 -41°	0.85
5	H17-S1-C2-C3 55°; S1-C2-C3-C4 103°; C3-C4-C5-C6 -43°; C8-C9-C10-C11 143°	1.00

SC/C=C/c1cccc(Cc2ccccc2)c1:

conformer	shape	relative energy (kcal/mol)
1	H18-S1-C2-C3 58°; S1-C2-C3-C4 -117°; C3-C4-C5-C6 167°; C8-C9-C10-C11 -134°; C9-C10-C11-C12 -121°	0.00
2	H18-S1-C2-C3 57°; S1-C2-C3-C4 -118°; C3-C4-C5-C6 168°; C8-C9-C10-C11 -62°; C9-C10-C11-C12 119°	0.12
3	H18-S1-C2-C3 55°; S1-C2-C3-C4 -117°; C3-C4-C5-C6 -13°; C8-C9-C10-C11 114°; C9-C10-C11-C12 -43°	0.16
4	H18-S1-C2-C3 55°; S1-C2-C3-C4 -117°; C3-C4-C5-C6 -1°; C8-C9-C10-C11 -116°; C9-C10-C11-C12 -110°	0.17
5	H18-S1-C2-C3 57°; S1-C2-C3-C4 -117°; C3-C4-C5-C6 -11°; C8-C9-C10-C11 -60°; C9-C10-C11-C12 -66°	0.26

SC/C=C\c1cccc(Cc2ccccc2)c1:

conformer	shape	relative energy (kcal/mol)
1	H18-S1-C2-C3 75°; S1-C2-C3-C4 -117°; C3-C4-C5-C6 -135°; C8-C9-C10-C11 150°; C9-C10-C11-C12 -68°	0.00
2	H18-S1-C2-C3 43°; S1-C2-C3-C4 -108°; C3-C4-C5-C6 -145°; C8-C9-C10-C11 104°; C9-C10-C11-C12 -84°	0.19
3	H18-S1-C2-C3 61°; S1-C2-C3-C4 -128°; C3-C4-C5-C6 139°; C8-C9-C10-C11 -141°; C9-C10-C11-C12 -119°	0.42
4	H18-S1-C2-C3 49°; S1-C2-C3-C4 -110°; C3-C4-C5-C6 39°; C8-C9-C10-C11 128°; C9-C10-C11-C12 -67°	1.20
5	H18-S1-C2-C3 -49°; S1-C2-C3-C4 -101°; C3-C4-C5-C6 -142°; C8-C9-C10-C11 -111°; C9-C10-C11-C12 -99°	1.34

Sc1cccc(/C=C/CC2CC2)c1:

conformer	shape	relative energy (kcal/mol)
1	H14-S1-C2-C3 -2°; C5-C6-C7-C8 16°; C7-C8-C9-C10 123°; C8-C9-C10-C11 83°	0.00
2	H14-S1-C2-C3 173°; C5-C6-C7-C8 -164°; C7-C8-C9-C10 -120°; C8-C9-C10-C11 -82°	0.01
3	H14-S1-C2-C3 176°; C5-C6-C7-C8 -17°; C7-C8-C9-C10 -122°; C8-C9-C10-C11 -153°	0.01
4	H14-S1-C2-C3 -175°; C5-C6-C7-C8 18°; C7-C8-C9-C10 4°; C8-C9-C10-C11 -83°	0.17
5	H14-S1-C2-C3 174°; C5-C6-C7-C8 -161°; C7-C8-C9-C10 4°; C8-C9-C10-C11 -153°	0.17

Sc1cccc(/C=C\CC2CC2)c1:

conformer	shape	relative energy (kcal/mol)
1	H14-S1-C2-C3 -177°; C5-C6-C7-C8 -147°; C7-C8-C9-C10 -104°; C8-C9-C10-C11 -38°	0.00
2	H14-S1-C2-C3 -179°; C5-C6-C7-C8 -137°; C7-C8-C9-C10 -114°; C8-C9-C10-C11 -153°	0.02
3	H14-S1-C2-C3 0°; C5-C6-C7-C8 -138°; C7-C8-C9-C10 -114°; C8-C9-C10-C11 -152°	0.04
4	H14-S1-C2-C3 178°; C5-C6-C7-C8 -141°; C7-C8-C9-C10 134°; C8-C9-C10-C11 -152°	0.08
5	H14-S1-C2-C3 -2°; C5-C6-C7-C8 42°; C7-C8-C9-C10 -111°; C8-C9-C10-C11 -84°	0.13

Br/C=C/c1cccc(-c2cccs2)c1:

conformer	shape	relative energy (kcal/mol)
1	C2-C3-C4-C5 14°; C7-C8-C9-C10 -27°	0.00
2	C2-C3-C4-C5 179°; C7-C8-C9-C10 0°	0.25
3	C2-C3-C4-C5 2°; C7-C8-C9-C10 180°	0.30